Bond strengths (computed, isolated molecules, 298.15 K, from a machine-learned potential, ±0.6 kcal/mol)

C#CCC(N)(O)CC=C:

{"bond": "C-H", "radicals_formed": "[C]#CCC(N)(O)CC=C + [H]", "bond_dissociation_enthalpy_kcal_per_mol": 133.3}
{"bond": "C-C", "radicals_formed": "[C]#C + [CH2]C(N)(O)CC=C", "bond_dissociation_enthalpy_kcal_per_mol": 127.6}
{"bond": "C-H", "radicals_formed": "[CH]=CCC(N)(O)CC#C + [H]", "bond_dissociation_enthalpy_kcal_per_mol": 111.5}
{"bond": "C-H", "radicals_formed": "C#CCC(N)(O)C[C]=C + [H]", "bond_dissociation_enthalpy_kcal_per_mol": 108.5}
{"bond": "O-H", "radicals_formed": "C#CCC(N)([O])CC=C + [H]", "bond_dissociation_enthalpy_kcal_per_mol": 106.6}
{"bond": "N-H", "radicals_formed": "C#CCC([NH])(O)CC=C + [H]", "bond_dissociation_enthalpy_kcal_per_mol": 103.1}
{"bond": "C-C", "radicals_formed": "C#CCC([CH2])(N)O + [CH]=C", "bond_dissociation_enthalpy_kcal_per_mol": 102.4}
{"bond": "C-O", "radicals_formed": "C#CC[C](N)CC=C + [OH]", "bond_dissociation_enthalpy_kcal_per_mol": 95.2}
{"bond": "C-H", "radicals_formed": "C#C[CH]C(N)(O)CC=C + [H]", "bond_dissociation_enthalpy_kcal_per_mol": 91.8}
{"bond": "C-N", "radicals_formed": "C#CC[C](O)CC=C + [NH2]", "bond_dissociation_enthalpy_kcal_per_mol": 89.1}
{"bond": "C-H", "radicals_formed": "C#CCC(N)(O)[CH]C=C + [H]", "bond_dissociation_enthalpy_kcal_per_mol": 88.1}
{"bond": "C-C", "radicals_formed": "C#C[CH2] + C=CC[C](N)O", "bond_dissociation_enthalpy_kcal_per_mol": 76.1}
{"bond": "C-C", "radicals_formed": "C#CC[C](N)O + [CH2]C=C", "bond_dissociation_enthalpy_kcal_per_mol": 72.5}

C=CN(C)CC#CC:

{"bond": "C-C", "radicals_formed": "[C]#CCN(C)C=C + [CH3]", "bond_dissociation_enthalpy_kcal_per_mol": 125.0}
{"bond": "C-C", "radicals_formed": "[CH2]N(C)C=C + [C]#CC", "bond_dissociation_enthalpy_kcal_per_mol": 113.6}
{"bond": "C-H", "radicals_formed": "[CH]=CN(C)CC#CC + [H]", "bond_dissociation_enthalpy_kcal_per_mol": 113.2}
{"bond": "C-H", "radicals_formed": "C=[C]N(C)CC#CC + [H]", "bond_dissociation_enthalpy_kcal_per_mol": 107.3}
{"bond": "C-N", "radicals_formed": "[CH]=C + CC#CC[N]C", "bond_dissociation_enthalpy_kcal_per_mol": 97.1}
{"bond": "C-H", "radicals_formed": "[CH2]N(C=C)CC#CC + [H]", "bond_dissociation_enthalpy_kcal_per_mol": 92.5}
{"bond": "C-H", "radicals_formed": "[CH2]C#CCN(C)C=C + [H]", "bond_dissociation_enthalpy_kcal_per_mol": 91.0}
{"bond": "C-H", "radicals_formed": "C=CN(C)[CH]C#CC + [H]", "bond_dissociation_enthalpy_kcal_per_mol": 79.8}
{"bond": "C-N", "radicals_formed": "C=C[N]CC#CC + [CH3]", "bond_dissociation_enthalpy_kcal_per_mol": 71.0}
{"bond": "C-N", "radicals_formed": "C=C[N]C + [CH2]C#CC", "bond_dissociation_enthalpy_kcal_per_mol": 57.5}

OB(O)C1NSCC1N(Cn1cnnc1Br)C(F)F:

{"bond": "B-O", "radicals_formed": "[OH] + O[B]C1NSCC1N(Cn1cnnc1Br)C(F)F", "bond_dissociation_enthalpy_kcal_per_mol": 148.9}
{"bond": "C-F", "radicals_formed": "OB(O)C1NSCC1N([CH]F)Cn1cnnc1Br + [F]", "bond_dissociation_enthalpy_kcal_per_mol": 119.5}
{"bond": "C-H", "radicals_formed": "OB(O)C1NSCC1N(Cn1[c]nnc1Br)C(F)F + [H]", "bond_dissociation_enthalpy_kcal_per_mol": 118.7}
{"bond": "O-H", "radicals_formed": "[O]B(O)C1NSCC1N(Cn1cnnc1Br)C(F)F + [H]", "bond_dissociation_enthalpy_kcal_per_mol": 106.2}
{"bond": "C-H", "radicals_formed": "OB(O)C1NSCC1N(Cn1cnnc1Br)[C](F)F + [H]", "bond_dissociation_enthalpy_kcal_per_mol": 103.4}
{"bond": "C-B", "radicals_formed": "O[B]O + FC(F)N(Cn1cnnc1Br)C1[CH]NSC1", "bond_dissociation_enthalpy_kcal_per_mol": 96.2}
{"bond": "C-H", "radicals_formed": "OB(O)C1NSCC1N([CH]n1cnnc1Br)C(F)F + [H]", "bond_dissociation_enthalpy_kcal_per_mol": 95.1}
{"bond": "C-H", "radicals_formed": "OB(O)C1NSC[C]1N(Cn1cnnc1Br)C(F)F + [H]", "bond_dissociation_enthalpy_kcal_per_mol": 91.7}
{"bond": "C-H", "radicals_formed": "OB(O)C1NS[CH]C1N(Cn1cnnc1Br)C(F)F + [H]", "bond_dissociation_enthalpy_kcal_per_mol": 91.7}
{"bond": "C-N", "radicals_formed": "OB(O)C1NSCC1[N]Cn1cnnc1Br + F[CH]F", "bond_dissociation_enthalpy_kcal_per_mol": 87.5}
{"bond": "C-Br", "radicals_formed": "OB(O)C1NSCC1N(Cn1[c]nnc1)C(F)F + [Br]", "bond_dissociation_enthalpy_kcal_per_mol": 83.6}
{"bond": "C-N", "radicals_formed": "OB(O)C1[CH]CSN1 + FC(F)[N]Cn1cnnc1Br", "bond_dissociation_enthalpy_kcal_per_mol": 83.1}
{"bond": "C-H", "radicals_formed": "OB(O)[C]1NSCC1N(Cn1cnnc1Br)C(F)F + [H]", "bond_dissociation_enthalpy_kcal_per_mol": 81.3}
{"bond": "C-N", "radicals_formed": "[CH2]N(C(F)F)C1CSNC1B(O)O + BrC1=NN=C[N]1", "bond_dissociation_enthalpy_kcal_per_mol": 80.5}
{"bond": "N-H", "radicals_formed": "OB(O)C1[N]SCC1N(Cn1cnnc1Br)C(F)F + [H]", "bond_dissociation_enthalpy_kcal_per_mol": 79.9}
{"bond": "C-N", "radicals_formed": "OB(O)C1NSCC1[N]C(F)F + [CH2]n1cnnc1Br", "bond_dissociation_enthalpy_kcal_per_mol": 78.7}

Cc1cc2cccc(CN)c2[nH]1:

{"bond": "C-H", "radicals_formed": "Cc1[c]c2cccc(CN)c2[nH]1 + [H]", "bond_dissociation_enthalpy_kcal_per_mol": 119.6}
{"bond": "C-H", "radicals_formed": "Cc1cc2[c]ccc(CN)c2[nH]1 + [H]", "bond_dissociation_enthalpy_kcal_per_mol": 113.0}
{"bond": "C-H", "radicals_formed": "Cc1cc2cc[c]c(CN)c2[nH]1 + [H]", "bond_dissociation_enthalpy_kcal_per_mol": 112.9}
{"bond": "C-H", "radicals_formed": "Cc1cc2c[c]cc(CN)c2[nH]1 + [H]", "bond_dissociation_enthalpy_kcal_per_mol": 112.9}
{"bond": "C-C", "radicals_formed": "[CH3] + NCc1cccc2c[c][nH]c12", "bond_dissociation_enthalpy_kcal_per_mol": 110.9}
{"bond": "N-H", "radicals_formed": "Cc1cc2cccc(C[NH])c2[nH]1 + [H]", "bond_dissociation_enthalpy_kcal_per_mol": 100.6}
{"bond": "C-C", "radicals_formed": "Cc1cc2ccc[c]c2[nH]1 + [CH2]N", "bond_dissociation_enthalpy_kcal_per_mol": 99.4}
{"bond": "N-H", "radicals_formed": "CC1=Cc2cccc(CN)c2[N]1 + [H]", "bond_dissociation_enthalpy_kcal_per_mol": 92.7}
{"bond": "C-H", "radicals_formed": "[CH2]c1cc2cccc(CN)c2[nH]1 + [H]", "bond_dissociation_enthalpy_kcal_per_mol": 87.0}
{"bond": "C-H", "radicals_formed": "Cc1cc2cccc([CH]N)c2[nH]1 + [H]", "bond_dissociation_enthalpy_kcal_per_mol": 83.9}
{"bond": "C-N", "radicals_formed": "[CH2]c1cccc2cc(C)[nH]c12 + [NH2]", "bond_dissociation_enthalpy_kcal_per_mol": 75.3}

C#Cc1cccc2cc(C(C)(C)C)[nH]c12:

{"bond": "C-C", "radicals_formed": "[C]#C + CC(C)(C)c1cc2ccc[c]c2[nH]1", "bond_dissociation_enthalpy_kcal_per_mol": 142.7}
{"bond": "C-H", "radicals_formed": "[C]#Cc1cccc2cc(C(C)(C)C)[nH]c12 + [H]", "bond_dissociation_enthalpy_kcal_per_mol": 125.4}
{"bond": "C-H", "radicals_formed": "C#Cc1cccc2[c]c(C(C)(C)C)[nH]c12 + [H]", "bond_dissociation_enthalpy_kcal_per_mol": 119.4}
{"bond": "C-H", "radicals_formed": "C#Cc1[c]ccc2cc(C(C)(C)C)[nH]c12 + [H]", "bond_dissociation_enthalpy_kcal_per_mol": 114.2}
{"bond": "C-H", "radicals_formed": "C#Cc1c[c]cc2cc(C(C)(C)C)[nH]c12 + [H]", "bond_dissociation_enthalpy_kcal_per_mol": 113.1}
{"bond": "C-H", "radicals_formed": "C#Cc1cc[c]c2cc(C(C)(C)C)[nH]c12 + [H]", "bond_dissociation_enthalpy_kcal_per_mol": 113.1}
{"bond": "C-C", "radicals_formed": "C#Cc1cccc2c[c][nH]c12 + C[C](C)C", "bond_dissociation_enthalpy_kcal_per_mol": 108.2}
{"bond": "C-H", "radicals_formed": "C#Cc1cccc2cc(C([CH2])(C)C)[nH]c12 + [H]", "bond_dissociation_enthalpy_kcal_per_mol": 102.1}
{"bond": "N-H", "radicals_formed": "C#Cc1cccc2c1[N]C(C(C)(C)C)=C2 + [H]", "bond_dissociation_enthalpy_kcal_per_mol": 93.8}
{"bond": "C-C", "radicals_formed": "C#Cc1cccc2cc([C](C)C)[nH]c12 + [CH3]", "bond_dissociation_enthalpy_kcal_per_mol": 73.7}

C=Cc1ncccc1CC:

{"bond": "C-H", "radicals_formed": "C=Cc1nc[c]cc1CC + [H]", "bond_dissociation_enthalpy_kcal_per_mol": 113.3}
{"bond": "C-H", "radicals_formed": "[CH]=Cc1ncccc1CC + [H]", "bond_dissociation_enthalpy_kcal_per_mol": 112.3}
{"bond": "C-H", "radicals_formed": "C=Cc1ncc[c]c1CC + [H]", "bond_dissociation_enthalpy_kcal_per_mol": 111.8}
{"bond": "C-C", "radicals_formed": "[CH]=C + CCc1[c]nccc1", "bond_dissociation_enthalpy_kcal_per_mol": 110.8}
{"bond": "C-H", "radicals_formed": "C=Cc1n[c]ccc1CC + [H]", "bond_dissociation_enthalpy_kcal_per_mol": 106.7}
{"bond": "C-H", "radicals_formed": "C=[C]c1ncccc1CC + [H]", "bond_dissociation_enthalpy_kcal_per_mol": 104.3}
{"bond": "C-H", "radicals_formed": "[CH2]Cc1cccnc1C=C + [H]", "bond_dissociation_enthalpy_kcal_per_mol": 101.5}
{"bond": "C-C", "radicals_formed": "C=Cc1[c]cccn1 + [CH2]C", "bond_dissociation_enthalpy_kcal_per_mol": 101.3}
{"bond": "C-H", "radicals_formed": "C=Cc1ncccc1[CH]C + [H]", "bond_dissociation_enthalpy_kcal_per_mol": 88.0}
{"bond": "C-C", "radicals_formed": "[CH2]c1cccnc1C=C + [CH3]", "bond_dissociation_enthalpy_kcal_per_mol": 77.7}

CC(=O)NC1CCCC(S(C)(=O)=O)N1:

{"bond": "N-H", "radicals_formed": "CC(=O)[N]C1CCCC(S(C)(=O)=O)N1 + [H]", "bond_dissociation_enthalpy_kcal_per_mol": 109.2}
{"bond": "C-H", "radicals_formed": "[CH2]S(=O)(=O)C1CCCC(NC(C)=O)N1 + [H]", "bond_dissociation_enthalpy_kcal_per_mol": 104.4}
{"bond": "C-H", "radicals_formed": "[CH2]C(=O)NC1CCCC(S(C)(=O)=O)N1 + [H]", "bond_dissociation_enthalpy_kcal_per_mol": 100.9}
{"bond": "C-H", "radicals_formed": "CC(=O)NC1[CH]CCC(S(C)(=O)=O)N1 + [H]", "bond_dissociation_enthalpy_kcal_per_mol": 100.7}
{"bond": "C-H", "radicals_formed": "CC(=O)NC1C[CH]CC(S(C)(=O)=O)N1 + [H]", "bond_dissociation_enthalpy_kcal_per_mol": 99.4}
{"bond": "C-H", "radicals_formed": "CC(=O)NC1CC[CH]C(S(C)(=O)=O)N1 + [H]", "bond_dissociation_enthalpy_kcal_per_mol": 98.5}
{"bond": "C-N", "radicals_formed": "C[C]=O + CS(=O)(=O)C1CCCC([NH])N1", "bond_dissociation_enthalpy_kcal_per_mol": 97.7}
{"bond": "N-H", "radicals_formed": "CC(=O)NC1CCCC(S(C)(=O)=O)[N]1 + [H]", "bond_dissociation_enthalpy_kcal_per_mol": 97.4}
{"bond": "C-N", "radicals_formed": "CC([NH])=O + CS(=O)(=O)C1CCC[CH]N1", "bond_dissociation_enthalpy_kcal_per_mol": 93.1}
{"bond": "C-H", "radicals_formed": "CC(=O)N[C]1CCCC(S(C)(=O)=O)N1 + [H]", "bond_dissociation_enthalpy_kcal_per_mol": 90.5}
{"bond": "C-C", "radicals_formed": "[CH3] + CS(=O)(=O)C1CCCC(N[C]=O)N1", "bond_dissociation_enthalpy_kcal_per_mol": 90.0}
{"bond": "C-H", "radicals_formed": "CC(=O)NC1CCC[C](S(C)(=O)=O)N1 + [H]", "bond_dissociation_enthalpy_kcal_per_mol": 88.9}
{"bond": "C-S", "radicals_formed": "CC(=O)NC1CCC[CH]N1 + C[S](=O)=O", "bond_dissociation_enthalpy_kcal_per_mol": 67.7}
{"bond": "C-S", "radicals_formed": "CC(=O)NC1CCCC([S](=O)=O)N1 + [CH3]", "bond_dissociation_enthalpy_kcal_per_mol": 67.5}

CC(=O)C(C)CCc1ccccc1:

{"bond": "C-H", "radicals_formed": "CC(=O)C(C)CCc1cc[c]cc1 + [H]", "bond_dissociation_enthalpy_kcal_per_mol": 112.9}
{"bond": "C-H", "radicals_formed": "CC(=O)C(C)CCc1[c]cccc1 + [H]", "bond_dissociation_enthalpy_kcal_per_mol": 112.4}
{"bond": "C-H", "radicals_formed": "CC(=O)C(C)CCc1c[c]ccc1 + [H]", "bond_dissociation_enthalpy_kcal_per_mol": 112.4}
{"bond": "C-C", "radicals_formed": "[CH2]CC(C)C(C)=O + [c]1ccccc1", "bond_dissociation_enthalpy_kcal_per_mol": 103.8}
{"bond": "C-H", "radicals_formed": "[CH2]C(CCc1ccccc1)C(C)=O + [H]", "bond_dissociation_enthalpy_kcal_per_mol": 101.2}
{"bond": "C-H", "radicals_formed": "CC(=O)C(C)[CH]Cc1ccccc1 + [H]", "bond_dissociation_enthalpy_kcal_per_mol": 99.3}
{"bond": "C-H", "radicals_formed": "[CH2]C(=O)C(C)CCc1ccccc1 + [H]", "bond_dissociation_enthalpy_kcal_per_mol": 96.1}
{"bond": "C-H", "radicals_formed": "CC(=O)C(C)C[CH]c1ccccc1 + [H]", "bond_dissociation_enthalpy_kcal_per_mol": 89.4}
{"bond": "C-H", "radicals_formed": "C[C](CCc1ccccc1)C(C)=O + [H]", "bond_dissociation_enthalpy_kcal_per_mol": 88.2}
{"bond": "C-C", "radicals_formed": "[CH3] + CC([C]=O)CCc1ccccc1", "bond_dissociation_enthalpy_kcal_per_mol": 84.4}
{"bond": "C-C", "radicals_formed": "C[C]=O + C[CH]CCc1ccccc1", "bond_dissociation_enthalpy_kcal_per_mol": 82.8}
{"bond": "C-C", "radicals_formed": "CC(=O)[CH]CCc1ccccc1 + [CH3]", "bond_dissociation_enthalpy_kcal_per_mol": 81.3}
{"bond": "C-C", "radicals_formed": "C[CH]C(C)=O + [CH2]Cc1ccccc1", "bond_dissociation_enthalpy_kcal_per_mol": 81.1}
{"bond": "C-C", "radicals_formed": "[CH2]C(C)C(C)=O + [CH2]c1ccccc1", "bond_dissociation_enthalpy_kcal_per_mol": 79.2}